## Geometry and vibrations, calculated (gas phase, Å, at the energy minimum)

### C/C(=C\O)CO, C4H8O2

14
C/C(=C\O)CO C4H8O2
H -0.487 -0.762 -2.040
C -0.034 -0.182 -0.056
H -1.827 -0.111 1.110
H -1.044 2.149 -0.340
H 1.991 -0.101 0.731
C 0.252 -0.699 -1.254
H -2.078 0.048 -0.630
H 0.810 -0.852 1.804
O 1.447 -1.210 -1.660
C -1.419 0.324 0.198
H 0.819 0.893 1.574
H 2.067 -1.168 -0.928
O -1.451 1.732 0.423
C 0.954 -0.061 1.066

Vibrational wavenumbers, cm⁻¹: 87, 103, 201, 279, 314, 334, 373, 458, 515, 634, 821, 903, 956, 1032, 1043, 1056, 1162, 1214, 1235, 1332, 1356, 1412, 1423, 1432, 1484, 1511, 1516, 1736, 3025, 3026, 3086, 3089, 3115, 3204, 3830, 3832
Zero-point energy: 312 kJ/mol
Entropy at 298.15 K (vibrations below 60 cm^-1 counted as 60): 349.2 J/(mol K)
Rotational constants (GHz): 6.625, 2.138, 1.787

### C/C(=C\O)Cc1ccccc1, C10H12O

23
C/C(=C\O)Cc1ccccc1 C10H12O
H 0.458 1.340 -2.481
C -0.392 -0.940 1.153
C 2.649 -0.440 -0.935
H 0.879 2.012 0.031
O 3.227 -1.152 -1.945
C 0.601 0.302 -2.175
C -1.586 -1.456 1.641
C -0.290 0.404 0.791
H 2.664 -1.107 -2.721
H -3.632 -1.034 2.147
H -1.648 -2.498 1.919
C -1.412 1.217 0.923
C 1.015 0.951 0.257
C 1.492 0.227 -0.973
H 1.781 0.887 1.033
H -3.474 1.351 1.504
H -0.385 -0.105 -1.947
H 0.471 -1.584 1.042
C -2.702 -0.633 1.770
H -1.347 2.261 0.642
H 3.260 -0.467 -0.044
C -2.612 0.705 1.409
H 0.984 -0.239 -3.041

Vibrational wavenumbers, cm⁻¹: 24, 48, 59, 89, 224, 255, 274, 325, 369, 375, 411, 473, 487, 582, 626, 636, 712, 756, 816, 831, 861, 890, 921, 941, 989, 1005, 1018, 1029, 1050, 1053, 1098, 1148, 1172, 1198, 1209, 1217, 1227, 1314, 1322, 1345, 1369, 1413, 1432, 1474, 1483, 1489, 1506, 1532, 1633, 1653, 1739, 3022, 3025, 3070, 3089, 3100, 3169, 3172, 3185, 3194, 3204, 3206, 3834
Zero-point energy: 511 kJ/mol
Entropy at 298.15 K (vibrations below 60 cm^-1 counted as 60): 431.3 J/(mol K)
Rotational constants (GHz): 2.591, 0.579, 0.536